## Computed geometry and vibrations (isolated molecules, Å, at the energy minimum)

### N#Cc1ccc(CC(=O)CBr)cc1, C10H8BrNO

21
C10H8BrNO
C 1.8910 -0.0936 0.4842
H 0.7152 0.6037 -2.0529
C 2.2773 0.9040 -0.5934
O 2.9015 1.9086 -0.3443
C -0.2906 -1.2982 0.0609
C 1.8001 0.6481 -2.0081
H 0.2657 -2.0993 -0.4066
H 2.1916 1.4114 -2.6687
H -2.2038 -2.2154 -0.2860
C 0.3917 -0.2035 0.5900
H -2.2814 1.5683 1.7198
C -2.3923 -0.3297 0.7210
C -3.8237 -0.3963 0.7873
C -1.6757 -1.3668 0.1235
N -4.9792 -0.4525 0.8394
H 2.3204 -1.0645 0.2399
C -0.3363 0.8281 1.1863
H 0.1867 1.6816 1.5975
H 2.3261 0.2631 1.4150
Br 2.4354 -1.0679 -2.6609
C -1.7196 0.7709 1.2562

Frequencies (harmonic, cm-1): 18, 37, 54, 64, 122, 137, 168, 265, 320, 373, 403, 408, 457, 492, 547, 548, 590, 654, 664, 724, 755, 800, 843, 855, 858, 925, 955, 979, 993, 1042, 1115, 1128, 1158, 1200, 1217, 1227, 1235, 1279, 1309, 1321, 1350, 1444, 1460, 1477, 1547, 1612, 1659, 1767, 2282, 3074, 3102, 3135, 3183, 3188, 3191, 3211, 3211
Zero-point energy: 407.5 kJ/mol
Entropy at 298.15 K (vibrations below 60 cm^-1 counted as 60): 472.7 J/(mol K)
Rotational constants (GHz): 1.132, 0.281, 0.241

### N#Cc1ccc(CC(=O)CC(F)F)cc1, C11H9F2NO

24
C11H9F2NO
C -1.3093 1.4045 -1.8469
F 0.3064 0.4840 4.1498
H -1.6913 2.3721 -2.1366
H -2.2738 -1.8460 -1.6735
C -2.1219 0.2772 -1.9598
C 0.6072 -0.4027 3.1652
H 2.3847 0.8325 -0.4418
F -0.5688 -0.9087 2.7097
H 2.1749 0.8410 2.4437
H 1.1829 -1.2186 3.5931
C 0.4793 0.0240 -0.9878
H 0.6309 1.0514 1.6147
N -4.5352 0.5171 -2.8755
H 0.6143 2.1467 -1.2754
C 1.8745 -0.1318 -0.4340
H 0.0304 -2.0673 -0.8029
C 1.3081 0.3122 2.0419
O 2.1101 -1.7917 1.2649
C 1.8024 -0.6558 0.9854
C -0.0158 1.2715 -1.3607
C -3.4581 0.4086 -2.4643
H 2.4497 -0.8448 -1.0216
C -1.6372 -0.9781 -1.5857
C -0.3444 -1.0974 -1.1020

Frequencies (harmonic, cm-1): 12, 20, 36, 63, 83, 124, 146, 165, 247, 306, 348, 365, 401, 407, 448, 482, 544, 548, 555, 584, 617, 656, 714, 747, 830, 842, 858, 873, 899, 954, 976, 994, 1042, 1069, 1080, 1128, 1142, 1154, 1201, 1216, 1225, 1228, 1248, 1301, 1321, 1342, 1356, 1403, 1439, 1446, 1461, 1477, 1548, 1613, 1660, 1774, 2283, 3056, 3059, 3114, 3123, 3140, 3184, 3186, 3212, 3213
Zero-point energy: 468.3 kJ/mol
Entropy at 298.15 K (vibrations below 60 cm^-1 counted as 60): 495.8 J/(mol K)
Rotational constants (GHz): 1.010, 0.313, 0.278

### N#Cc1ccc(CC(=O)CC=O)cc1, C11H9NO2

23
C11H9NO2
O -2.2776 0.4138 -2.6939
C -1.5540 2.5213 -0.0389
H -1.0936 2.5090 -2.1144
N 4.5487 -1.4350 2.1629
H -2.0314 -1.5008 -1.1468
C -1.6989 -0.6084 -0.6200
O -2.3534 2.0506 0.7327
H -1.1478 3.5335 0.1250
C -0.3490 -0.8146 0.0117
C -1.7212 0.5293 -1.6269
C 1.9365 -1.5915 -0.1696
H -0.8720 0.0975 1.8805
C -0.0845 -0.3738 1.3083
C -1.0231 1.8271 -1.2669
H 0.0411 1.6415 -1.0863
C 0.6737 -1.4260 -0.7172
C 3.4950 -1.3044 1.7003
C 2.1903 -1.1396 1.1272
C 1.1760 -0.5322 1.8680
H 2.7247 -2.0675 -0.7344
H 0.4756 -1.7793 -1.7208
H -2.4334 -0.3586 0.1464
H 1.3783 -0.1918 2.8731

Frequencies (harmonic, cm-1): 27, 52, 54, 63, 98, 138, 142, 185, 267, 322, 349, 402, 410, 459, 497, 527, 547, 568, 655, 689, 710, 733, 774, 786, 848, 862, 869, 937, 971, 982, 997, 1032, 1042, 1126, 1167, 1192, 1200, 1218, 1231, 1268, 1312, 1321, 1336, 1351, 1421, 1440, 1445, 1466, 1548, 1611, 1659, 1768, 1780, 2281, 2950, 3033, 3067, 3103, 3128, 3180, 3191, 3210, 3211
Zero-point energy: 455.8 kJ/mol
Entropy at 298.15 K (vibrations below 60 cm^-1 counted as 60): 480.6 J/(mol K)
Rotational constants (GHz): 1.462, 0.374, 0.332

### N#Cc1ccc(CC(=O)CCCO)cc1, C12H13NO2

28
C12H13NO2
C 3.6443 3.0327 -2.0820
N 4.6120 3.6062 -2.3584
O -0.4773 -0.4721 2.4554
H -1.6576 0.6897 0.1111
H 2.4798 2.9665 0.3112
H 0.1076 0.3002 -3.1080
H -2.3053 -1.0190 3.0719
C 1.9546 2.3840 -0.4314
H 0.3762 -0.8639 2.2516
O 0.3108 -1.7162 -0.2602
H -2.8098 -1.3431 0.5822
C 2.4474 2.3225 -1.7360
H -2.2804 -3.2969 2.1539
H 0.4156 1.7318 0.9097
C 0.7968 1.6959 -0.1026
C 0.6217 0.8880 -2.3598
C -1.5280 -2.5844 1.8131
C -1.1040 0.1735 -0.6739
C 1.7787 1.5712 -2.7030
C 0.1181 0.9452 -1.0623
H -0.5948 -3.1345 1.6801
H -1.7879 0.0577 -1.5199
C -0.7888 -1.2209 -0.1590
H -2.1996 -2.7849 -0.2281
H -1.0070 -1.9560 3.8101
C -1.9369 -1.9875 0.4697
H 2.1680 1.5267 -3.7094
C -1.3541 -1.5124 2.8740

Frequencies (harmonic, cm-1): 17, 28, 49, 61, 103, 124, 140, 156, 250, 271, 283, 309, 334, 393, 407, 439, 460, 500, 519, 549, 556, 623, 656, 716, 746, 808, 839, 849, 856, 865, 891, 909, 970, 976, 993, 1028, 1042, 1056, 1102, 1118, 1126, 1163, 1194, 1200, 1220, 1236, 1244, 1294, 1320, 1340, 1349, 1374, 1388, 1394, 1429, 1445, 1459, 1477, 1488, 1520, 1551, 1615, 1663, 1772, 2280, 3032, 3036, 3045, 3050, 3087, 3093, 3097, 3106, 3183, 3185, 3209, 3211, 3815
Zero-point energy: 596.2 kJ/mol
Entropy at 298.15 K (vibrations below 60 cm^-1 counted as 60): 505.8 J/(mol K)
Rotational constants (GHz): 1.587, 0.270, 0.249

### N#Cc1ccc(CC(=O)CCCl)cc1, C11H10ClNO

24
C11H10ClNO
C -1.0142 -0.6120 1.0778
H 0.9319 0.8213 -1.7905
C -0.3363 -1.1786 2.1443
O -2.0136 -0.4523 -2.1689
H 0.0687 1.1277 -3.2949
C 0.1860 0.4139 -2.4728
C 1.0860 0.7743 2.2668
C -1.3887 1.2239 -0.5918
C -0.6559 0.6483 0.5956
C 1.4254 -1.0663 3.8450
H 1.5177 -0.8053 -3.6589
H -0.1609 -1.3965 -3.5835
Cl 1.0917 -2.0201 -1.7020
H -1.8205 -1.1548 0.6030
N 1.9944 -1.5355 4.7380
H 1.9015 1.3061 2.7345
C 0.6393 -0.9147 -3.0317
H -0.6127 -2.1541 2.5161
H 0.6810 2.3101 0.8333
H -2.4592 1.2727 -0.4018
H -1.0138 2.2249 -0.8084
C -1.1646 0.3197 -1.7878
C 0.3979 1.3317 1.1978
C 0.7189 -0.4845 2.7406

Frequencies (harmonic, cm-1): 12, 30, 46, 65, 92, 125, 147, 232, 259, 302, 331, 395, 406, 421, 458, 545, 548, 575, 602, 656, 690, 713, 747, 770, 834, 848, 857, 923, 965, 975, 979, 993, 1042, 1060, 1102, 1134, 1182, 1200, 1215, 1226, 1231, 1241, 1298, 1322, 1332, 1350, 1401, 1445, 1455, 1478, 1482, 1547, 1613, 1660, 1777, 2282, 3029, 3058, 3096, 3107, 3124, 3172, 3182, 3189, 3210, 3212
Zero-point energy: 484.5 kJ/mol
Entropy at 298.15 K (vibrations below 60 cm^-1 counted as 60): 486.4 J/(mol K)
Rotational constants (GHz): 1.023, 0.368, 0.314

### N#Cc1ccc(CC(=O)CO)cc1, C10H9NO2

22
C10H9NO2
H -3.2523 0.8682 2.1492
O -2.2766 -0.8648 1.6466
N 1.8078 0.2315 -5.0095
C 1.1656 -0.1312 -2.5242
H -0.9677 -1.9201 -0.5935
H 2.6184 1.2685 -1.7922
C -1.2784 -0.2052 1.8374
H -0.3637 -1.5713 -2.9691
C 1.8377 0.5717 -1.5252
C -0.1781 -1.2299 -0.8573
H 2.0228 0.9079 0.5798
C 0.1111 -0.7528 1.5956
H 0.8291 -0.2565 2.2482
C -1.3913 1.2284 2.2917
O -2.7199 1.6464 2.3613
C 0.4945 -0.5369 0.1512
H 0.0939 -1.8164 1.8277
H -0.8211 1.8539 1.5959
H -0.9008 1.3059 3.2695
C 1.5183 0.0701 -3.8999
C 0.1531 -1.0332 -2.1882
C 1.4975 0.3657 -0.1950

Frequencies (harmonic, cm-1): 27, 30, 60, 102, 142, 154, 241, 268, 318, 382, 403, 407, 422, 452, 534, 548, 557, 650, 662, 708, 750, 820, 835, 853, 859, 953, 976, 994, 1020, 1042, 1093, 1131, 1149, 1200, 1216, 1227, 1242, 1255, 1305, 1316, 1330, 1355, 1445, 1460, 1482, 1491, 1547, 1613, 1659, 1773, 2282, 2999, 3032, 3064, 3124, 3184, 3193, 3212, 3213, 3728
Zero-point energy: 445.5 kJ/mol
Entropy at 298.15 K (vibrations below 60 cm^-1 counted as 60): 456.6 J/(mol K)
Rotational constants (GHz): 1.952, 0.356, 0.352